**Conformers, computed (gas phase, atoms numbered as in the SMILES, hydrogens last, from a machine-learned potential, ±0.004 eV)**

CN(CO[C@H]1[C@@H](NN)[C@H](S(C)(=O)=O)CSC1(F)F)CC(=O)O:

conformer	shape	ΔE (eV)
1	C1-N2-C3-O4 -90°; N2-C3-O4-C5 -68°; C3-O4-C5-C6 105°; C5-C6-N7-N8 -157°; C6-N7-N8-H31 83°; O4 on C5 equatorial; N7 on C6 axial; S10 on C9 axial; F17 on C16 axial; F18 on C16 equatorial; hydrogen bond N7-H···O4 2.28 Å	0.000
2	C1-N2-C3-O4 148°; N2-C3-O4-C5 -44°; C3-O4-C5-C6 142°; C5-C6-N7-N8 78°; C6-N7-N8-H31 158°; hydrogen bond O22-H···O12 2.02 Å	0.078
3	C1-N2-C3-O4 -70°; N2-C3-O4-C5 -169°; C3-O4-C5-C6 96°; C5-C6-N7-N8 -77°; C6-N7-N8-H31 -36°; hydrogen bond N7-H···O13 2.13 Å	0.155
4	C1-N2-C3-O4 75°; N2-C3-O4-C5 66°; C3-O4-C5-C6 103°; C5-C6-N7-N8 -171°; C6-N7-N8-H31 82°; hydrogen bond O22-H···O13 1.99 Å	0.340

CC(C)[C@H](c1ccccc1)C(C)(C)C:

conformer	shape	ΔE (eV)
1	C1-C2-C4-C5 -178°; C2-C4-C5-C6 -55°; C2-C4-C11-C12 -79°	0.000
2	C1-C2-C4-C5 74°; C2-C4-C5-C6 -65°; C2-C4-C11-C12 -159°	0.007
3	C1-C2-C4-C5 -140°; C2-C4-C5-C6 -59°; C2-C4-C11-C12 -51°	0.130